Molecules relaxed and distorted: computed positions (Å); atoms in the order of the SMILES, hydrogens last

CC(C)c1cccnc1P(C)C

Relaxed:
atom,x (Å),y (Å),z (Å)
C1,-1.44,1.22,1.82
C2,-1.52,0.37,0.55
C3,-2.85,0.58,-0.16
C4,-0.35,0.66,-0.36
C5,-0.20,1.92,-0.92
C6,0.87,2.19,-1.77
C7,1.76,1.16,-2.03
N8,1.65,-0.06,-1.50
C9,0.62,-0.31,-0.68
P10,0.49,-2.03,-0.03
C11,1.09,-1.74,1.69
C12,2.00,-2.77,-0.74
H13,-1.52,2.28,1.58
H14,-2.25,0.96,2.50
H15,-0.49,1.07,2.34
H16,-1.47,-0.68,0.84
H17,-3.68,0.33,0.50
H18,-2.92,-0.05,-1.05
H19,-2.97,1.62,-0.47
H20,-0.92,2.70,-0.71
H21,1.00,3.16,-2.22
H22,2.61,1.32,-2.69
H23,2.03,-1.19,1.70
H24,1.24,-2.71,2.18
H25,0.34,-1.19,2.27
H26,2.12,-3.76,-0.29
H27,1.88,-2.88,-1.81
H28,2.88,-2.17,-0.54

11.58 eV higher:
atom,x (Å),y (Å),z (Å)
C1,-1.37,1.39,1.85
C2,-1.53,0.22,0.45
C3,-2.96,0.65,-0.31
C4,-0.52,0.60,-0.31
C5,-0.19,1.74,-0.92
C6,0.89,2.21,-1.71
C7,1.66,1.09,-1.98
N8,1.67,0.07,-1.39
C9,0.76,-0.50,-0.48
P10,0.69,-1.95,-0.02
C11,0.99,-1.81,1.55
C12,2.05,-2.73,-0.61
H13,-1.59,2.26,1.70
H14,-2.12,1.04,2.46
H15,-0.34,0.86,2.32
H16,-1.37,-0.70,0.86
H17,-3.65,0.30,0.51
H18,-3.00,-0.12,-0.92
H19,-2.96,1.83,-0.46
H20,-0.90,2.72,-0.72
H21,1.06,3.05,-2.27
H22,2.68,1.27,-2.80
H23,1.83,-1.13,1.65
H24,1.21,-2.69,2.21
H25,0.33,-1.38,2.25
H26,2.09,-3.84,-0.31
H27,1.97,-3.04,-1.77
H28,2.94,-2.33,-0.62

CC(=O)C[C@@H]1COC(=O)[C@H]1CCO

0.43 eV higher:
atom,x (Å),y (Å),z (Å)
C1,-0.83,-3.87,-0.56
C2,-1.26,-2.39,-0.71
O3,-2.36,-2.06,-1.11
C4,-0.20,-1.41,-0.33
C5,-0.71,0.06,-0.37
C6,-0.93,0.51,-1.84
O7,-0.75,1.95,-1.80
C8,-0.05,2.31,-0.73
O9,0.22,3.43,-0.48
C10,0.36,1.06,0.06
C11,0.43,1.31,1.57
C12,1.81,1.77,2.04
O13,2.33,2.80,1.25
H14,-0.51,-4.11,0.40
H15,0.02,-4.07,-1.25
H16,-1.66,-4.50,-0.92
H17,0.70,-1.51,-0.93
H18,0.12,-1.66,0.70
H19,-1.59,0.20,0.13
H20,-0.22,0.11,-2.53
H21,-1.94,0.28,-2.21
H22,1.32,0.76,-0.28
H23,0.17,0.43,2.08
H24,-0.36,2.08,1.83
H25,1.74,2.09,3.11
H26,2.48,0.90,1.98
H27,1.66,3.32,0.84

Relaxed:
atom,x (Å),y (Å),z (Å)
C1,-0.85,-3.85,-0.61
C2,-1.24,-2.40,-0.71
O3,-2.34,-2.06,-1.11
C4,-0.20,-1.39,-0.30
C5,-0.67,0.05,-0.41
C6,-0.94,0.52,-1.83
O7,-0.77,1.95,-1.80
C8,-0.04,2.31,-0.73
O9,0.21,3.45,-0.47
C10,0.36,1.07,0.06
C11,0.42,1.33,1.57
C12,1.79,1.78,2.04
O13,2.36,2.79,1.25
H14,-0.54,-4.08,0.41
H15,0.01,-4.04,-1.26
H16,-1.67,-4.49,-0.91
H17,0.69,-1.54,-0.92
H18,0.11,-1.62,0.72
H19,-1.59,0.17,0.17
H20,-0.20,0.11,-2.53
H21,-1.94,0.31,-2.19
H22,1.35,0.78,-0.30
H23,0.15,0.42,2.11
H24,-0.33,2.09,1.82
H25,1.73,2.09,3.09
H26,2.48,0.93,2.00
H27,1.66,3.31,0.84